**Geometry (calculated, gas phase, Å, at the energy minimum)**

**C=C[C@H](OC(=O)COC(C)=O)SC, C8H12O4S**

25
C=C[C@H](OC(=O)COC(C)=O)SC
C 2.938 -0.743 1.166
C -1.116 2.025 -0.204
O 0.019 2.147 -0.927
C 2.066 -1.736 1.013
S -0.571 -1.915 1.486
O -1.993 1.255 -0.499
H 2.267 -2.719 1.421
H -0.747 1.265 -2.647
H -2.821 -2.331 0.945
C 0.756 -1.615 0.306
O 0.116 -1.147 -2.293
H -0.735 3.917 0.709
H 2.742 0.243 0.772
C 0.122 1.219 -1.996
H 3.866 -0.906 1.693
H -2.100 2.993 1.403
O 0.631 -0.299 -0.257
H 0.674 -2.339 -0.502
C -1.103 2.932 0.983
H -2.149 -1.119 -0.157
H -1.768 -2.852 -0.385
C 0.272 -0.219 -1.545
H -0.423 2.510 1.723
H 1.013 1.500 -2.552
C -1.957 -2.065 0.341

Rotational constants (GHz): 0.860, 0.531, 0.495

**NNc1oc(C(F)(F)F)c(NN)c1OCCO, C7H11F3N4O3**

28
NNc1oc(C(F)(F)F)c(NN)c1OCCO
O -1.088 -1.459 -0.441
N -1.770 -1.469 2.412
N 1.374 0.656 -3.342
H -1.404 -2.280 1.927
F 1.442 -2.298 -2.636
C 0.837 2.084 1.284
F -0.454 -1.999 -3.598
C 0.813 1.159 2.479
C -0.411 0.633 -0.085
C 0.260 0.151 -1.261
H 1.643 1.423 3.133
N -2.045 -0.419 1.477
C 0.123 -2.205 -2.399
H -3.020 -0.476 1.222
C -1.208 -0.368 0.365
H 1.016 1.901 -1.817
F -0.297 -3.386 -1.961
C -0.179 -1.133 -1.417
H 1.761 1.940 0.718
H 0.511 0.339 -3.772
O -0.302 1.885 0.424
H -1.062 -1.121 3.048
O -0.370 1.277 3.236
H -1.115 1.090 2.647
H 0.755 3.121 1.600
H 2.051 -0.089 -3.423
N 1.168 0.915 -1.967
H 0.970 0.126 2.147

Rotational constants (GHz): 0.747, 0.323, 0.252

**CC(=O)c1ccccc1N(C)C, C10H13NO**

25
CC(=O)c1ccccc1N(C)C
C -1.406 0.918 -1.255
H -1.973 0.065 1.010
H 0.838 1.135 3.000
C -1.131 2.294 -0.694
H 2.058 -1.442 0.885
C -0.146 -0.948 -2.230
H -1.221 -0.846 2.326
C -1.214 0.110 1.786
H 2.077 0.665 1.833
C 1.113 0.392 2.254
H -0.073 2.463 -0.521
C 0.401 -0.350 0.054
C 0.887 -1.874 -2.259
H -1.651 2.414 0.255
H 2.509 -2.729 -1.144
C -0.376 -0.159 -1.104
N 0.100 0.388 1.218
H -0.778 -0.792 -3.093
H -1.480 0.903 2.485
O -2.415 0.710 -1.900
C 1.693 -2.021 -1.138
H 1.209 -0.577 2.762
H 1.069 -2.461 -3.147
H -1.535 3.021 -1.396
C 1.445 -1.279 0.012

Rotational constants (GHz): 1.079, 1.038, 0.596

**CS(=O)(=O)[C@H](Cl)C[SiH3], C3H9ClO2SSi**

17
CS(=O)(=O)[C@H](Cl)C[SiH3]
H 1.826 -0.626 0.233
H 1.134 0.338 1.533
H 2.813 1.625 -1.445
H 3.390 1.962 0.865
C -0.098 0.205 -0.187
C 1.274 0.291 0.450
Si 2.276 1.791 -0.085
O -0.215 -2.411 0.143
C -2.502 -1.275 -0.366
H -3.011 -0.325 -0.223
H -3.063 -2.076 0.109
H -0.720 1.066 0.051
S -0.957 -1.237 0.484
H 1.405 2.984 -0.043
H -2.336 -1.490 -1.416
Cl -0.010 0.088 -1.959
O -1.206 -0.910 1.858

Rotational constants (GHz): 1.954, 0.803, 0.659

**N#Cc1ccc(C(=C=O)CC2CCC2)cc1, C14H13NO**

29
N#Cc1ccc(C(=C=O)CC2CCC2)cc1
C -3.737 1.759 1.104
C -2.162 1.648 -0.714
C 2.874 -2.298 0.092
N -5.882 2.758 2.160
O 0.524 0.829 -2.871
H -3.875 2.932 -0.692
H -1.299 -0.487 1.776
C 0.638 -0.934 0.125
H 4.918 -1.320 0.042
H -1.844 1.991 -1.691
H 2.798 -3.364 -0.110
C 3.045 -0.336 -0.770
H 2.844 -2.134 1.170
C 4.030 -1.506 -0.557
C -0.194 0.096 -0.608
H 4.327 -1.947 -1.507
H -3.333 0.466 2.766
C 1.886 -1.352 -0.623
H 1.624 -1.764 -1.601
C -4.923 2.312 1.686
H 3.055 0.349 0.080
H 3.119 0.238 -1.691
C -1.854 0.259 1.227
C -3.308 2.184 -0.158
H 0.933 -0.519 1.094
C -1.412 0.675 -0.034
C -3.003 0.794 1.791
H 0.019 -1.813 0.329
C 0.191 0.484 -1.813

Rotational constants (GHz): 1.523, 0.219, 0.196

**CN(C)CC(=S)c1ccc(N)cc1, C10H14N2S**

27
CN(C)CC(=S)c1ccc(N)cc1
H 0.832 1.079 -0.516
C 0.679 0.789 0.512
S -3.176 -0.335 0.409
H -1.081 1.440 -1.586
C -0.738 -1.839 -2.067
H 0.688 -0.618 -3.883
H 0.054 -2.434 -2.517
H 2.350 0.709 4.617
C 1.710 0.966 1.417
H -2.345 0.289 -2.041
H -1.672 -2.017 -2.622
H 2.645 1.404 1.092
C -1.658 0.090 -0.039
H 0.229 1.034 -3.451
H -0.994 -0.087 -4.084
N 2.608 0.695 3.646
H -0.882 -2.174 -1.042
C 0.350 -0.011 3.147
C -1.395 0.395 -1.502
C 1.561 0.571 2.749
C -0.679 -0.173 2.242
H 0.225 -0.334 4.172
H -1.614 -0.612 2.559
N -0.351 -0.437 -2.085
C -0.099 -0.005 -3.448
H 3.299 1.387 3.416
C -0.546 0.228 0.903

Rotational constants (GHz): 1.081, 0.440, 0.341